Calculated conformers (gas phase, atoms numbered as in the SMILES, hydrogens last, machine-learned potential, ±0.1 kcal/mol)

COC(=O)CC(=C=O)C(=O)OC:

conformer: shape | energy above the lowest (kcal/mol)
1: C1-O2-C3-O4 0°; O2-C3-C5-C6 162°; C3-C5-C6-C7 103°; C5-C6-C9-O10 -3°; C6-C9-O11-C12 -179° | 0.00
2: C1-O2-C3-O4 -2°; O2-C3-C5-C6 -26°; C3-C5-C6-C7 113°; C5-C6-C9-O10 -1°; C6-C9-O11-C12 180° | 0.78
3: C1-O2-C3-O4 0°; O2-C3-C5-C6 169°; C3-C5-C6-C7 106°; C5-C6-C9-O10 176°; C6-C9-O11-C12 178° | 1.59

COC(=O)CC(=C=O)C1CC1:

1: C1-O2-C3-O4 0°; O2-C3-C5-C6 180°; C3-C5-C6-C7 113°; C5-C6-C9-C10 -76° | 0.00
2: C1-O2-C3-O4 -1°; O2-C3-C5-C6 171°; C3-C5-C6-C7 114°; C5-C6-C9-C10 -146° | 0.00
3: C1-O2-C3-O4 1°; O2-C3-C5-C6 -155°; C3-C5-C6-C7 -105°; C5-C6-C9-C10 -79° | 0.15
4: C1-O2-C3-O4 -2°; O2-C3-C5-C6 -98°; C3-C5-C6-C7 107°; C5-C6-C9-C10 -150° | 0.48

COC(=O)CC(=C=O)C1CCC1:

1: C1-O2-C3-O4 -2°; O2-C3-C5-C6 -71°; C3-C5-C6-C7 115°; C5-C6-C9-C10 -179° | 0.00
2: C1-O2-C3-O4 0°; O2-C3-C5-C6 -174°; C3-C5-C6-C7 -114°; C5-C6-C9-C10 171° | 0.05
3: C1-O2-C3-O4 2°; O2-C3-C5-C6 96°; C3-C5-C6-C7 -110°; C5-C6-C9-C10 176° | 0.13
4: C1-O2-C3-O4 -2°; O2-C3-C5-C6 -95°; C3-C5-C6-C7 111°; C5-C6-C9-C10 -173° | 0.13
5: C1-O2-C3-O4 1°; O2-C3-C5-C6 -157°; C3-C5-C6-C7 -108°; C5-C6-C9-C10 -78° | 0.25

COC(=O)CC(=C=O)CCO:

1: C1-O2-C3-O4 0°; O2-C3-C5-C6 -169°; C3-C5-C6-C7 -95°; C5-C6-C9-C10 -66°; C6-C9-C10-O11 -61°; hydrogen bond O11-H···O4 2.02 Å | 0.00
2: C1-O2-C3-O4 -1°; O2-C3-C5-C6 -106°; C3-C5-C6-C7 122°; C5-C6-C9-C10 -61°; C6-C9-C10-O11 60°; hydrogen bond O11-H···O4 2.04 Å | 1.70
3: C1-O2-C3-O4 0°; O2-C3-C5-C6 -178°; C3-C5-C6-C7 -114°; C5-C6-C9-C10 75°; C6-C9-C10-O11 -63° | 3.43
4: C1-O2-C3-O4 1°; O2-C3-C5-C6 25°; C3-C5-C6-C7 -98°; C5-C6-C9-C10 -63°; C6-C9-C10-O11 67° | 4.05
5: C1-O2-C3-O4 1°; O2-C3-C5-C6 -168°; C3-C5-C6-C7 123°; C5-C6-C9-C10 -43°; C6-C9-C10-O11 -58° | 4.16